Bond strengths of Oc1ncccc1Br, computed (gas phase, 298.15 K, from a machine-learned potential, ±1.9 kJ/mol)

| bond | radicals formed | bond dissociation enthalpy (kJ/mol) |
| --- | --- | --- |
| C-O | hydroxyl radical, [OH] + Brc1[c]nccc1 | 480 |
| C-Br | Oc1[c]cccn1 + bromine atom, [Br] | 342 |
| O-H | [O]c1ncccc1Br + hydrogen atom, [H] | 400 |
| C-H | Oc1n[c]ccc1Br + hydrogen atom, [H] | 457 |
| C-H | Oc1nc[c]cc1Br + hydrogen atom, [H] | 480 |
| C-H | Oc1ncc[c]c1Br + hydrogen atom, [H] | 476 |